Enthalpies of homolysis of COS(=O)(=O)OCCN, computed (gas phase, 298.15 K, from a machine-learned potential, ±0.5 kcal/mol)

| bond | radicals formed | enthalpy of homolysis (kcal/mol) |
| --- | --- | --- |
| C-O | methyl radical ([CH3]) + NCCOS([O])(=O)=O | 79.9 |
| O-S | methoxy radical (C[O]) + NCCO[S](=O)=O | 83.1 |
| O-S | CO[S](=O)=O + NCC[O] | 85.1 |
| C-O | COS([O])(=O)=O + [CH2]CN | 90.7 |
| C-C | [CH2]OS(=O)(=O)OC + [CH2]N | 85.2 |
| C-N | [CH2]COS(=O)(=O)OC + amino radical ([NH2]) | 87.6 |
| C-H | [CH2]OS(=O)(=O)OCCN + hydrogen atom ([H]) | 101.4 |
| C-H | COS(=O)(=O)O[CH]CN + hydrogen atom ([H]) | 99.9 |
| C-H | COS(=O)(=O)OC[CH]N + hydrogen atom ([H]) | 89.9 |
| N-H | COS(=O)(=O)OCC[NH] + hydrogen atom ([H]) | 99.8 |